# Tautomers (calculated, gas phase, 298.15 K, machine-learned potential, ±0.5 kcal/mol)

tautomer A: tautomer B, ΔH (A to B) (kcal/mol), ΔG (A to B) (kcal/mol)
- O=C(O)C1CC(=O)N(CO)C1: O=C1CC(=C(O)O)CN1CO, 24.0, 23.2
- O=C(O)C1CC(=O)N(CO)C1: OCN1CC(=C(O)O)C=C1O, 48.5, 48.4
- O=C(O)C1CC(=O)N(CO)C1: O=C(O)C1C=C(O)N(CO)C1, 26.1, 26.7